# Calculated isomers (gas phase, 298.15 K)

## C8H9NO (±0.5 kcal/mol)

isomer: relative enthalpy (kcal/mol)
c1cc2c(cn1)OCCC2: 0.0
C=Cc1ccc(CO)cn1: 11.7
C=Cc1ccc(OC)cn1: 18.7
C#Cc1ocnc1C(C)C: 38.6
C#CCc1ccc(OC)[nH]1: 51.0
C#CCC1=C[C@@H](C(N)=O)C1: 53.2

## C12H17N5OS2 (±0.3 kcal/mol)

CCO[C@@H]1SC[C@@H]2CC[C@@H](/N=N/c3ccnnn3)[C@@H]2S1: 0.0
CCO[C@@H]1SC[C@@H]2CC[C@H](/N=N/c3ccnnn3)[C@H]2S1: 0.5

## C7H12O2 (±0.19 kcal/mol)

CC[C@@H]1O[C@H]1CC(C)=O: 0.0
CC[C@@H]1O[C@@H]1CC(C)=O: 1.1

## C13H18F2N6O3 (±0.3 kcal/mol)

O=C(Oc1nnno1)N1CN[C@@]23CCCCC[C@@H]2[C@@H](C(F)F)N[C@@H]13: 0.0
O=C(Oc1nnno1)N1CN[C@@]23CCCCC[C@@H]2[C@H](C(F)F)N[C@@H]13: 2.0
O=C(Oc1nnno1)N1CN[C@@]23CCCCC[C@H]2[C@@H](C(F)F)N[C@@H]13: 3.4
O=C(Oc1nnno1)N1CN[C@@]23CCCCC[C@@H]2[C@@H](C(F)F)N[C@H]13: 20.8

## C5H7NO4 (±0.2 kcal/mol)

CC(=O)CO/C=C/[N+](=O)[O-]: 0.0
CC(=O)CO/C=C\[N+](=O)[O-]: 4.0

## C9H20BrNSi (±0.2 kcal/mol)

C[Si](C)(C)N[C@@H]1CCC[C@@H](Br)C1: 0.0
C[Si](C)(C)N[C@@H]1CCC[C@H](Br)C1: 0.0

## C6H9N (±0.17 kcal/mol)

C=C(C)/C=C/C=N: 0.0
C=C(C)/C=C\C=N: 4.2

## C11H16O3S (±0.2 kcal/mol)

O=C[C@@]1(O[C@H]2C[C@@H]2O)CS[C@@H]2CCC[C@@H]21: 0.0
O=C[C@@]1(O[C@@H]2C[C@H]2O)CS[C@H]2CCC[C@H]21: 1.0
O=C[C@@]1(O[C@H]2C[C@@H]2O)CS[C@H]2CCC[C@@H]21: 7.2
O=C[C@@]1(O[C@H]2C[C@@H]2O)CS[C@@H]2CCC[C@H]21: 9.0